# Conformers of NN/C(=N/O)OCN1C[C@H](O)[C@H](OC(F)(F)F)[C@H]1B(O)OC=O (calculated, gas phase, atoms numbered as in the SMILES, hydrogens last, ±0.004 eV)

conformer: shape | relative energy (eV)
1: H24-N1-N2-C3 -84°; N1-N2-C3-N4 8°; C3-N4-O5-H27 -172°; N2-C3-O6-C7 129°; C3-O6-C7-N8 -104°; hydrogen bond N2-H···O11 2.06 Å; hydrogen bond O20-H···O23 1.91 Å | 0.000
2: H24-N1-N2-C3 -83°; N1-N2-C3-N4 124°; C3-N4-O5-H27 -180°; N2-C3-O6-C7 -33°; C3-O6-C7-N8 -59° | 0.146
3: H24-N1-N2-C3 84°; N1-N2-C3-N4 -8°; C3-N4-O5-H27 176°; N2-C3-O6-C7 -140°; C3-O6-C7-N8 146°; hydrogen bond O20-H···N8 2.11 Å | 0.311